# Bonds broken and formed (computed, isolated molecules, 298.15 K, bond dissociation enthalpies in kcal/mol, machine-learned potential, ±0.5 kcal/mol)

O=C1CCC1C1CO1 + ClCl (chlorine) → ClC1CO1 (chlorooxirane) + O=C1CCC1Cl: ΔH -17.4 kcal/mol
  broken: C-C in O=C1CCC1C1CO1 90.1, Cl-Cl in ClCl (chlorine) 57.8
  formed: C-Cl in ClC1CO1 (chlorooxirane) 89.2, C-Cl in O=C1CCC1Cl 76.1

O=[N+]([O-])C1CC=CCC1 + CCl (chloromethane) → CC1C=CCCC1[N+](=O)[O-] + Cl (hydrogen chloride): ΔH -9.7 kcal/mol
  broken: C-H in O=[N+]([O-])C1CC=CCC1 85.5, C-Cl in CCl (chloromethane) 83.6
  formed: C-C in CC1C=CCCC1[N+](=O)[O-] 75.8, H-Cl in Cl (hydrogen chloride) 103.0